Reaction thermochemistry, calculated (gas phase, 298.15 K, ±3 kJ/mol)

{"reaction": "ClC(Br)Cc1cccc(Br)c1 + Cl ⇌ BrCCc1cccc(Br)c1 + ClCl", "type": "reverse of the chlorination of a saturated carbon", "heat_of_reaction_kj_per_mol": 110, "gibbs_energy_of_reaction_kj_per_mol": 106, "log10_k": -18.5}
{"reaction": "CBr + CCc1cccc(Br)c1 ⇌ BrCCc1cccc(Br)c1 + C", "type": "reverse of the exchange of groups with methane", "heat_of_reaction_kj_per_mol": -17, "gibbs_energy_of_reaction_kj_per_mol": -12, "log10_k": 2.0}
{"reaction": "CCBr + Cc1cccc(Cc2ccccc2)c1 ⇌ BrCCc1cccc(Cc2ccccc2)c1 + C", "type": "reverse of the exchange of groups with methane", "heat_of_reaction_kj_per_mol": -14, "gibbs_energy_of_reaction_kj_per_mol": -1, "log10_k": 0.2}
{"reaction": "NCCc1cccc(Cc2ccccc2)c1 + Br ⇌ BrCCc1cccc(Cc2ccccc2)c1 + N", "type": "reverse of the exchange of bromine for amino", "heat_of_reaction_kj_per_mol": -21, "gibbs_energy_of_reaction_kj_per_mol": -24, "log10_k": 4.2}
{"reaction": "Clc1c(Br)cccc1CCC1CC1 + Cl ⇌ Brc1cccc(CCC2CC2)c1 + ClCl", "type": "reverse of the chlorination of the aromatic ring", "heat_of_reaction_kj_per_mol": 115, "gibbs_energy_of_reaction_kj_per_mol": 112, "log10_k": -19.7}
{"reaction": "Clc1cccc(CCC2CC2)c1 + Br ⇌ Brc1cccc(CCC2CC2)c1 + Cl", "type": "reverse of the exchange of bromine for chlorine", "heat_of_reaction_kj_per_mol": -5, "gibbs_energy_of_reaction_kj_per_mol": -4, "log10_k": 0.8}
{"reaction": "ClC(Cc1ccccc1)Cc1cccc(Br)c1 + Cl ⇌ Brc1cccc(CCCc2ccccc2)c1 + ClCl", "type": "reverse of the chlorination of a saturated carbon", "heat_of_reaction_kj_per_mol": 128, "gibbs_energy_of_reaction_kj_per_mol": 125, "log10_k": -21.8}
{"reaction": "Clc1ccccc1CCCc1cccc(Br)c1 + Cl ⇌ Brc1cccc(CCCc2ccccc2)c1 + ClCl", "type": "reverse of the chlorination of the aromatic ring", "heat_of_reaction_kj_per_mol": 125, "gibbs_energy_of_reaction_kj_per_mol": 121, "log10_k": -21.2}
{"reaction": "C#CC + CCc1cccc(-c2ccccc2)c1 ⇌ C#CCCc1cccc(-c2ccccc2)c1 + C", "type": "reverse of the exchange of groups with methane", "heat_of_reaction_kj_per_mol": -10, "gibbs_energy_of_reaction_kj_per_mol": -3, "log10_k": 0.5}
{"reaction": "C#CCC(Cl)c1cccc(-c2ccccc2)c1 + Cl ⇌ C#CCCc1cccc(-c2ccccc2)c1 + ClCl", "type": "reverse of the chlorination of a saturated carbon", "heat_of_reaction_kj_per_mol": 122, "gibbs_energy_of_reaction_kj_per_mol": 119, "log10_k": -20.9}
{"reaction": "C#CCCc1cccc(C(N)=O)c1 ⇌ C#CCCc1cccc(C#N)c1 + O", "type": "reverse of the addition of water to the C≡N bond", "heat_of_reaction_kj_per_mol": 74, "gibbs_energy_of_reaction_kj_per_mol": 26, "log10_k": -4.5}
{"reaction": "C#CCCc1cc(C#N)ccc1Cl + Cl ⇌ C#CCCc1cccc(C#N)c1 + ClCl", "type": "reverse of the chlorination of the aromatic ring", "heat_of_reaction_kj_per_mol": 123, "gibbs_energy_of_reaction_kj_per_mol": 120, "log10_k": -21.1}
{"reaction": "C#CCCc1cccc(C(O)O)c1 ⇌ C#CCCc1cccc(C=O)c1 + O", "type": "reverse of the hydration of the carbonyl group", "heat_of_reaction_kj_per_mol": 13, "gibbs_energy_of_reaction_kj_per_mol": -33, "log10_k": 5.7}
{"reaction": "C#CCCc1cc(C=O)ccc1Cl + Cl ⇌ C#CCCc1cccc(C=O)c1 + ClCl", "type": "reverse of the chlorination of the aromatic ring", "heat_of_reaction_kj_per_mol": 125, "gibbs_energy_of_reaction_kj_per_mol": 122, "log10_k": -21.4}
{"reaction": "C#CCC(Cl)c1cccc(OC(C)=O)c1 + Cl ⇌ C#CCCc1cccc(OC(C)=O)c1 + ClCl", "type": "reverse of the chlorination of a saturated carbon", "heat_of_reaction_kj_per_mol": 121, "gibbs_energy_of_reaction_kj_per_mol": 116, "log10_k": -20.4}
{"reaction": "C#C + CCCc1cccc(OC(C)=O)c1 ⇌ C#CCCc1cccc(OC(C)=O)c1 + C", "type": "reverse of the exchange of groups with methane", "heat_of_reaction_kj_per_mol": -29, "gibbs_energy_of_reaction_kj_per_mol": -30, "log10_k": 5.3}
{"reaction": "C#Cc1cccc(C)c1 + CCBr ⇌ C#Cc1cccc(CCBr)c1 + C", "type": "reverse of the exchange of groups with methane", "heat_of_reaction_kj_per_mol": -11, "gibbs_energy_of_reaction_kj_per_mol": 0, "log10_k": 0.1}
{"reaction": "C#Cc1cccc(CC(Cl)Br)c1 + Cl ⇌ C#Cc1cccc(CCBr)c1 + ClCl", "type": "reverse of the chlorination of a saturated carbon", "heat_of_reaction_kj_per_mol": 111, "gibbs_energy_of_reaction_kj_per_mol": 106, "log10_k": -18.6}
{"reaction": "C#Cc1cc(CCC(C)(C)C)ccc1Cl + Cl ⇌ C#Cc1cccc(CCC(C)(C)C)c1 + ClCl", "type": "reverse of the chlorination of the aromatic ring", "heat_of_reaction_kj_per_mol": 118, "gibbs_energy_of_reaction_kj_per_mol": 116, "log10_k": -20.3}
{"reaction": "C#Cc1cccc(CC(Cl)C(C)(C)C)c1 + Cl ⇌ C#Cc1cccc(CCC(C)(C)C)c1 + ClCl", "type": "reverse of the chlorination of a saturated carbon", "heat_of_reaction_kj_per_mol": 128, "gibbs_energy_of_reaction_kj_per_mol": 124, "log10_k": -21.7}
{"reaction": "C#Cc1cccc(CCC(C)(C)Cl)c1 + Cl ⇌ C#Cc1cccc(CCC(C)C)c1 + ClCl", "type": "reverse of the chlorination of a saturated carbon", "heat_of_reaction_kj_per_mol": 141, "gibbs_energy_of_reaction_kj_per_mol": 137, "log10_k": -24.0}
{"reaction": "C=Cc1cccc(CCC(C)C)c1 ⇌ C#Cc1cccc(CCC(C)C)c1 + [H][H]", "type": "reverse of the hydrogenation of the C#C bond to C=C", "heat_of_reaction_kj_per_mol": 171, "gibbs_energy_of_reaction_kj_per_mol": 134, "log10_k": -23.5}
{"reaction": "C#Cc1cccc(CCC(N)=O)c1Cl + Cl ⇌ C#Cc1cccc(CCC(N)=O)c1 + ClCl", "type": "reverse of the chlorination of the aromatic ring", "heat_of_reaction_kj_per_mol": 122, "gibbs_energy_of_reaction_kj_per_mol": 119, "log10_k": -20.9}
{"reaction": "C#Cc1cccc(CC)c1 + CC(N)=O ⇌ C#Cc1cccc(CCC(N)=O)c1 + C", "type": "reverse of the exchange of groups with methane", "heat_of_reaction_kj_per_mol": -16, "gibbs_energy_of_reaction_kj_per_mol": 0, "log10_k": -0.0}